Geometry (calculated, isolated molecules, Å, at the energy minimum)

NC(=O)N[C@H]1CCC[C@@H](N)CC1, C8H17N3O:

Rotational constants (GHz): 2.023, 0.459, 0.417

29
NC(=O)N[C@H]1CCC[C@@H](N)CC1 C8H17N3O
H 1.654 0.000 1.508
N -3.474 0.294 -0.615
H -2.132 -1.617 0.395
H 1.882 1.466 -0.275
H -0.202 2.064 1.308
C -1.544 1.716 -0.362
H 0.662 0.681 -1.250
H -0.112 -1.811 1.525
H -0.604 -0.219 2.039
N 1.748 -1.301 -0.059
H -1.454 1.588 -1.444
H -4.025 1.142 -0.640
H 4.632 -2.156 -1.082
C 0.898 1.000 -0.230
C 3.104 -1.189 -0.236
H 0.138 3.000 -0.123
H 3.172 -2.991 -1.202
H -2.191 2.584 -0.204
H -4.058 -0.423 -0.204
C 1.029 -0.247 0.651
C -0.161 2.008 0.217
H -2.504 0.693 1.246
N 3.630 -2.098 -1.142
O 3.793 -0.367 0.337
H -1.105 -0.973 -0.863
C -2.268 0.494 0.190
C -1.452 -0.795 0.159
H 1.243 -1.745 -0.809
C -0.299 -0.799 1.166

C=CO[C@H](/C=C/C1CCC1)[S@@](C)=O, C10H16O2S:

Rotational constants (GHz): 1.262, 0.342, 0.303

29
C=CO[C@H](/C=C/C1CCC1)[S@@](C)=O C10H16O2S
H -0.223 -1.981 1.623
C 1.525 -2.732 0.555
H -2.857 3.943 0.019
H 2.202 -2.486 1.370
H 0.725 -4.513 1.543
H -2.491 4.477 -2.302
H 0.141 -0.882 -1.234
H 1.315 -4.896 -0.085
C 0.862 -4.125 0.534
H -1.385 -3.802 0.381
C -0.576 0.285 0.343
H 0.652 2.830 1.694
O 1.861 1.383 -1.308
H 1.576 1.307 1.424
C -0.669 1.538 -0.440
C 0.106 -2.104 0.589
C -2.142 3.395 -0.575
S 0.996 2.372 -0.618
H -0.829 0.357 1.395
H 2.012 -2.509 -0.393
H 2.371 2.892 1.213
H -0.441 -3.412 -1.071
O -1.560 2.426 0.191
C -0.424 -3.445 0.018
H -0.951 1.344 -1.477
C 1.439 2.342 1.120
C -1.920 3.678 -1.857
H -1.193 3.173 -2.472
C -0.120 -0.856 -0.180

C=CO[C@H](/C=C\C1CCC1)[S@](C)=O, C10H16O2S:

Rotational constants (GHz): 0.932, 0.485, 0.361

29
C=CO[C@H](/C=C\C1CCC1)[S@](C)=O C10H16O2S
H 0.196 0.110 4.672
O -0.447 0.094 -2.829
H -1.305 -1.422 2.651
C 2.450 -0.257 -2.611
H -1.735 -0.864 -4.033
C 0.334 -0.186 3.635
H -1.425 1.849 -1.248
H 0.254 -0.704 -1.047
S 1.679 1.085 -1.701
H -1.740 0.242 3.093
C 0.037 0.262 -1.512
H 2.428 -1.150 -1.988
C -0.165 0.227 1.580
H 1.819 0.977 2.345
H 0.401 -0.535 1.046
C -1.476 -0.786 -2.987
C -2.105 -1.479 -2.040
H 0.995 -1.051 3.597
H 0.389 1.874 2.902
C 0.772 0.892 2.621
O 2.274 1.065 -0.342
C -0.925 -0.409 2.772
H -2.895 -2.148 -2.341
C -0.845 1.129 -0.683
H 1.921 -0.409 -3.548
H -1.881 -1.391 -0.989
C -0.912 1.111 0.652
H 3.477 0.044 -2.795
H -1.572 1.831 1.128

C=CO[C@H](/C=C\C1CCC1)[S@@](C)=O, C10H16O2S:

Rotational constants (GHz): 0.925, 0.492, 0.362

29
C=CO[C@H](/C=C\C1CCC1)[S@@](C)=O C10H16O2S
C -2.756 -0.348 0.395
S 0.768 -1.382 -2.095
H 1.286 -3.668 -1.983
H 4.412 0.979 -0.819
C -3.499 0.969 0.708
C -2.180 1.510 1.300
H -1.922 2.554 1.131
C 2.817 2.070 0.050
H 1.691 -1.015 1.123
H -0.418 -0.580 2.124
C 0.933 -0.490 0.554
H 0.867 0.780 -1.191
H 1.775 2.124 0.323
C 3.360 1.029 -0.579
C 1.329 -0.145 -0.836
H 3.459 2.894 0.315
H -4.367 0.924 1.360
C -0.261 -0.242 1.103
H 2.533 -2.684 -1.164
C 1.465 -2.835 -1.308
C -1.422 0.437 0.477
O -0.703 -1.477 -1.943
H -2.110 1.293 2.366
H -2.953 -0.866 -0.539
O 2.731 -0.100 -1.012
H -1.182 0.817 -0.515
H -2.835 -1.050 1.226
H -3.767 1.496 -0.206
H 0.948 -2.994 -0.365

COCc1cccnc1COC, C9H13NO2:

Rotational constants (GHz): 1.069, 0.804, 0.506

25
COCc1cccnc1COC C9H13NO2
H -1.567 2.750 1.846
H -2.328 -0.867 0.276
H -0.875 2.472 0.233
C 1.442 -0.306 -1.384
O 1.732 -1.577 1.001
C -2.074 0.144 -0.044
C 0.376 -0.324 -0.493
C -0.034 0.576 -3.038
O -1.854 0.879 1.145
C -0.869 0.126 -0.953
H -0.235 0.939 -4.037
C -1.724 2.263 0.889
H 1.129 -2.618 2.687
H -2.630 2.658 0.421
H 2.410 -0.658 -1.060
H 2.044 0.184 -3.394
H -2.913 0.556 -0.611
H 2.866 -2.614 2.310
H -0.309 -1.387 1.241
H 0.624 0.057 1.601
N -1.072 0.569 -2.197
C 1.963 -2.012 2.321
H 2.102 -1.163 2.998
C 1.236 0.154 -2.678
C 0.560 -0.800 0.920